Computed tautomers (isolated molecules, 298.15 K, machine-learned potential, ±0.02 eV)

tautomer A: tautomer B, ΔH (A to B) (eV), ΔG (A to B) (eV)
C=CC(O)C(=O)OCN: C=CC(O)=C(O)OCN, 1.002, 0.971
C=CC(O)C(=O)OCN: C=CC(=O)C(O)OCN, 0.608, 0.576
C=CC(O)C(=O)OCOC(C)=O: C=CC(=O)C(O)OCOC(=C)O, 1.486, 1.546
C=CC(O)C(=O)OCOC(C)=O: C=CC(O)=C(O)OCOC(=C)O, 1.980, 2.019
C=CC(O)C(=O)OCOC(C)=O: C=CC(O)=C(O)OCOC(C)=O, 0.722, 0.755
C=CC(O)C(=O)OCOC(C)=O: C=CC(=O)C(O)OCOC(C)=O, 0.402, 0.430
C=CC(O)C(=O)OC[N+](=O)[O-]: C=CC(=O)C(O)OC[N+](=O)[O-], 0.322, 0.346
C=CC(O)C(=O)OC[N+](=O)[O-]: C=CC(O)C(=O)OC=[N+]([O-])O, 0.761, 0.722
C=CC(O)C(=O)OC[N+](=O)[O-]: C=CC(O)=C(O)OC=[N+]([O-])O, 1.382, 1.397
C=CC(O)C(=O)OC[N+](=O)[O-]: C=CC(=O)C(O)OC=[N+]([O-])O, 0.976, 0.994